Heats of reaction (calculated, isolated molecules, 298.15 K, from a machine-learned potential, ±2 kJ/mol)

reaction	type	reaction enthalpy (kJ/mol)	Gibbs energy of reaction (kJ/mol)	log10 K
O=CCON=O + hydroxylamine (NO) ⇌ O=NOCC=NO + water (O)	oxime formation	-59	-51	9.0
O=CCON=O + methanol (CO) ⇌ COC(O)CON=O	addition of methanol to the carbonyl group	-60	-5	0.8
O=CCON=O + methane (C) ⇌ formaldehyde (C=O) + CCON=O	exchange of groups with methane	26	23	-4.0
O=CCON=O + water (O) ⇌ O=CCO + O=NO	hydrolysis of the nitrite	4	3	-0.6
O=NOCBr + ammonia (N) ⇌ NCON=O + hydrogen bromide (Br)	exchange of bromine for amino	-11	-8	1.5
O=NOCBr + hydrogen chloride (Cl) ⇌ O=NOCCl + hydrogen bromide (Br)	exchange of bromine for chlorine	6	6	-1.0
O=NOCBr + chlorine (ClCl) ⇌ O=NOC(Cl)Br + hydrogen chloride (Cl)	chlorination of a saturated carbon	-104	-102	17.9
O=NOCBr + water (O) ⇌ OCBr + O=NO	hydrolysis of the nitrite	10	7	-1.2
O=NOCC1CC1 + chlorine (ClCl) ⇌ O=NOC(Cl)C1CC1 + hydrogen chloride (Cl)	chlorination of a saturated carbon	-128	-127	22.2
O=NOCC1CC1 + hydrogen ([H][H]) ⇌ CCCCON=O	opening of the three-membered ring with hydrogen	-151	-119	20.9
O=NOCC1CC1 + hydrogen ([H][H]) ⇌ CC(C)CON=O	opening of the three-membered ring with hydrogen	-158	-126	22.0
O=NOCC1CC1 + methane (C) ⇌ methylcyclopropane (CC1CC1) + methyl nitrite (CON=O)	exchange of groups with methane	26	16	-2.8
O=NOCC1CO1 + chlorine (ClCl) ⇌ O=NOCC1OC1Cl + hydrogen chloride (Cl)	chlorination of a saturated carbon	-123	-120	21.1
O=NOCC1CO1 + chlorine (ClCl) ⇌ O=NOC(Cl)C1CO1 + hydrogen chloride (Cl)	chlorination of a saturated carbon	-127	-124	21.8
O=NOCC1CO1 + water (O) ⇌ O=NOCC(O)CO	opening of the epoxide with water	-100	-55	9.7
O=NOCC1CO1 + methane (C) ⇌ methyloxirane (CC1CO1) + methyl nitrite (CON=O)	exchange of groups with methane	15	5	-0.9
O=NOCCCO + chlorine (ClCl) ⇌ O=NOCC(Cl)CO + hydrogen chloride (Cl)	chlorination of a saturated carbon	-126	-122	21.4
O=NOCCCO + chlorine (ClCl) ⇌ O=NOCCC(O)Cl + hydrogen chloride (Cl)	chlorination of a saturated carbon	-142	-139	24.3
O=NOCCCO + water (O) ⇌ OCCCO + O=NO	hydrolysis of the nitrite	20	18	-3.2
O=NOCCCO + methane (C) ⇌ CCCON=O + methanol (CO)	exchange of groups with methane	24	17	-2.9
O=NOCCF + water (O) ⇌ OCCF + O=NO	hydrolysis of the nitrite	16	12	-2.1
O=NOCCF + methane (C) ⇌ CCON=O + fluoromethane (CF)	exchange of groups with methane	17	11	-2.0
O=NOCCF + methane (C) ⇌ CCF + methyl nitrite (CON=O)	exchange of groups with methane	15	5	-0.9
O=NOCCF + chlorine (ClCl) ⇌ O=NOCC(F)Cl + hydrogen chloride (Cl)	chlorination of a saturated carbon	-127	-124	21.8